# Conformers, computed (isolated molecules, atoms numbered as in the SMILES, hydrogens last, machine-learned potential, ±0.1 kcal/mol)

## O=C(Cc1nnns1)[C@H]1[C@H](CO[C@@H]2CCCCN2)[N@]1B(O)O

conformer	shape	energy above the lowest (kcal/mol)
1	O1-C2-C3-C4 89°; C2-C3-C4-N5 57°; O1-C2-C9-C10 109°; C9-C10-C11-O12 93°; C10-C11-O12-C13 -114°; O12 on C13 equatorial; hydrogen bond O21-H···N5 2.03 Å	0.00
2	O1-C2-C3-C4 -145°; C2-C3-C4-N5 40°; O1-C2-C9-C10 -89°; C9-C10-C11-O12 83°; C10-C11-O12-C13 106°; O12 on C13 axial	7.07
3	O1-C2-C3-C4 -140°; C2-C3-C4-N5 -91°; O1-C2-C9-C10 -43°; C9-C10-C11-O12 99°; C10-C11-O12-C13 -116°; O12 on C13 axial	7.67
4	O1-C2-C3-C4 105°; C2-C3-C4-N5 -25°; O1-C2-C9-C10 -70°; C9-C10-C11-O12 79°; C10-C11-O12-C13 160°; O12 on C13 axial	9.09

## O=C(Cc1nnns1)[C@H]1[C@H](CO[C@@H]2CCCCN2)[N@@]1B(O)O

conformer	shape	energy above the lowest (kcal/mol)
1	O1-C2-C3-C4 5°; C2-C3-C4-N5 175°; O1-C2-C9-C10 -46°; C9-C10-C11-O12 -160°; C10-C11-O12-C13 60°; O12 on C13 axial	0.00
2	O1-C2-C3-C4 -26°; C2-C3-C4-N5 -156°; O1-C2-C9-C10 137°; C9-C10-C11-O12 87°; C10-C11-O12-C13 157°; O12 on C13 equatorial	3.03
3	O1-C2-C3-C4 -100°; C2-C3-C4-N5 133°; O1-C2-C9-C10 -41°; C9-C10-C11-O12 -21°; C10-C11-O12-C13 -90°; O12 on C13 axial	3.82
4	O1-C2-C3-C4 4°; C2-C3-C4-N5 177°; O1-C2-C9-C10 -50°; C9-C10-C11-O12 85°; C10-C11-O12-C13 175°	7.33
5	O1-C2-C3-C4 -2°; C2-C3-C4-N5 -176°; O1-C2-C9-C10 -50°; C9-C10-C11-O12 81°; C10-C11-O12-C13 -179°	9.84

## CN(/C=C/c1ccc(C(F)(F)F)cc1)CS

conformer	shape	energy above the lowest (kcal/mol)
1	C1-N2-C3-C4 155°; C3-C4-C5-C6 164°; C7-C8-C9-F10 -100°; C1-N2-C15-S16 -70°; N2-C15-S16-H28 -63°	0.00
2	C1-N2-C3-C4 150°; C3-C4-C5-C6 -20°; C7-C8-C9-F10 -84°; C1-N2-C15-S16 -73°; N2-C15-S16-H28 84°	0.81
3	C1-N2-C3-C4 -7°; C3-C4-C5-C6 -162°; C7-C8-C9-F10 158°; C1-N2-C15-S16 -70°; N2-C15-S16-H28 150°	1.72